Conformers (computed, gas phase, atoms numbered as in the SMILES, hydrogens last, machine-learned potential, ±0.4 kJ/mol):

C=C[C@@H](O)N/C=C\c1ccc(C)cc1:

| conformer | shape | energy above the lowest (kJ/mol) |
| --- | --- | --- |
| 1 | C1-C2-C3-O4 -1°; C2-C3-O4-H19 174°; C2-C3-N5-C6 169°; C3-N5-C6-C7 148°; C6-C7-C8-C9 37° | 0.00 |
| 2 | C1-C2-C3-O4 -1°; C2-C3-O4-H19 175°; C2-C3-N5-C6 168°; C3-N5-C6-C7 148°; C6-C7-C8-C9 37° | 0.05 |
| 3 | C1-C2-C3-O4 131°; C2-C3-O4-H19 169°; C2-C3-N5-C6 80°; C3-N5-C6-C7 -151°; C6-C7-C8-C9 147° | 4.26 |
| 4 | C1-C2-C3-O4 118°; C2-C3-O4-H19 71°; C2-C3-N5-C6 168°; C3-N5-C6-C7 -155°; C6-C7-C8-C9 148° | 4.42 |
| 5 | C1-C2-C3-O4 -141°; C2-C3-O4-H19 177°; C2-C3-N5-C6 -56°; C3-N5-C6-C7 157°; C6-C7-C8-C9 -145° | 6.95 |

C=C[C@@H](O)N/C=C/c1ccc(Cl)cc1:

| conformer | shape | energy above the lowest (kJ/mol) |
| --- | --- | --- |
| 1 | C1-C2-C3-O4 -2°; C2-C3-O4-H19 172°; C2-C3-N5-C6 173°; C3-N5-C6-C7 -14°; C6-C7-C8-C9 21° | 0.00 |
| 2 | C1-C2-C3-O4 1°; C2-C3-O4-H19 178°; C2-C3-N5-C6 168°; C3-N5-C6-C7 142°; C6-C7-C8-C9 -19° | 1.82 |
| 3 | C1-C2-C3-O4 -145°; C2-C3-O4-H19 -179°; C2-C3-N5-C6 168°; C3-N5-C6-C7 141°; C6-C7-C8-C9 161° | 2.80 |
| 4 | C1-C2-C3-O4 120°; C2-C3-O4-H19 80°; C2-C3-N5-C6 161°; C3-N5-C6-C7 18°; C6-C7-C8-C9 167° | 5.33 |
| 5 | C1-C2-C3-O4 -115°; C2-C3-O4-H19 40°; C2-C3-N5-C6 85°; C3-N5-C6-C7 -22°; C6-C7-C8-C9 167° | 6.46 |

C=C[C@@H](O)N/C=C\c1ccc(Cl)cc1:

| conformer | shape | energy above the lowest (kJ/mol) |
| --- | --- | --- |
| 1 | C1-C2-C3-O4 -11°; C2-C3-O4-H19 -63°; C2-C3-N5-C6 171°; C3-N5-C6-C7 157°; C6-C7-C8-C9 34° | 0.00 |
| 2 | C1-C2-C3-O4 131°; C2-C3-O4-H19 171°; C2-C3-N5-C6 80°; C3-N5-C6-C7 -152°; C6-C7-C8-C9 147° | 0.32 |
| 3 | C1-C2-C3-O4 111°; C2-C3-O4-H19 -52°; C2-C3-N5-C6 170°; C3-N5-C6-C7 157°; C6-C7-C8-C9 35° | 1.53 |
| 4 | C1-C2-C3-O4 3°; C2-C3-O4-H19 172°; C2-C3-N5-C6 -49°; C3-N5-C6-C7 158°; C6-C7-C8-C9 34° | 2.20 |
| 5 | C1-C2-C3-O4 -9°; C2-C3-O4-H19 -63°; C2-C3-N5-C6 169°; C3-N5-C6-C7 148°; C6-C7-C8-C9 -45° | 2.45 |

C=C[C@@H](O)N/C=C/c1ccc([N+](=O)[O-])cc1:

| conformer | shape | energy above the lowest (kJ/mol) |
| --- | --- | --- |
| 1 | C1-C2-C3-O4 -1°; C2-C3-O4-H21 176°; C2-C3-N5-C6 171°; C3-N5-C6-C7 -14°; C6-C7-C8-C9 -177° | 0.00 |
| 2 | C1-C2-C3-O4 0°; C2-C3-O4-H21 180°; C2-C3-N5-C6 166°; C3-N5-C6-C7 145°; C6-C7-C8-C9 162° | 2.03 |
| 3 | C1-C2-C3-O4 118°; C2-C3-O4-H21 75°; C2-C3-N5-C6 161°; C3-N5-C6-C7 19°; C6-C7-C8-C9 17° | 4.05 |
| 4 | C1-C2-C3-O4 -115°; C2-C3-O4-H21 38°; C2-C3-N5-C6 84°; C3-N5-C6-C7 -21°; C6-C7-C8-C9 168° | 5.12 |
| 5 | C1-C2-C3-O4 125°; C2-C3-O4-H21 179°; C2-C3-N5-C6 78°; C3-N5-C6-C7 7°; C6-C7-C8-C9 160° | 6.74 |

C=C[C@@H](O)N/C=C\c1ccc([N+](=O)[O-])cc1:

| conformer | shape | energy above the lowest (kJ/mol) |
| --- | --- | --- |
| 1 | C1-C2-C3-O4 -145°; C2-C3-O4-H21 -178°; C2-C3-N5-C6 165°; C3-N5-C6-C7 154°; C6-C7-C8-C9 -149° | 0.00 |
| 2 | C1-C2-C3-O4 -10°; C2-C3-O4-H21 -61°; C2-C3-N5-C6 170°; C3-N5-C6-C7 159°; C6-C7-C8-C9 -150° | 1.24 |
| 3 | C1-C2-C3-O4 119°; C2-C3-O4-H21 67°; C2-C3-N5-C6 171°; C3-N5-C6-C7 -159°; C6-C7-C8-C9 150° | 2.23 |
| 4 | C1-C2-C3-O4 -138°; C2-C3-O4-H21 -179°; C2-C3-N5-C6 -59°; C3-N5-C6-C7 160°; C6-C7-C8-C9 -149° | 4.43 |
| 5 | C1-C2-C3-O4 -5°; C2-C3-O4-H21 -62°; C2-C3-N5-C6 -56°; C3-N5-C6-C7 -149°; C6-C7-C8-C9 -142° | 7.28 |

C=C[C@@H](S)N/C=C/C(F)F:

| conformer | shape | energy above the lowest (kJ/mol) |
| --- | --- | --- |
| 1 | C1-C2-C3-S4 -134°; C2-C3-S4-H15 44°; C2-C3-N5-C6 166°; C3-N5-C6-C7 -12°; C6-C7-C8-F9 119° | 0.00 |
| 2 | C1-C2-C3-S4 -116°; C2-C3-S4-H15 47°; C2-C3-N5-C6 83°; C3-N5-C6-C7 -18°; C6-C7-C8-F9 -4° | 0.18 |
| 3 | C1-C2-C3-S4 -9°; C2-C3-S4-H15 173°; C2-C3-N5-C6 164°; C3-N5-C6-C7 -12°; C6-C7-C8-F9 -3° | 2.43 |
| 4 | C1-C2-C3-S4 108°; C2-C3-S4-H15 168°; C2-C3-N5-C6 170°; C3-N5-C6-C7 -11°; C6-C7-C8-F9 118° | 2.89 |
| 5 | C1-C2-C3-S4 105°; C2-C3-S4-H15 48°; C2-C3-N5-C6 78°; C3-N5-C6-C7 -12°; C6-C7-C8-F9 0° | 6.26 |